# Conformers, computed (isolated molecules, atoms numbered as in the SMILES, hydrogens last, ±0.1 kcal/mol)

## Br[C@H]1O[C@@H]1Cc1ccccc1

conformer: shape, energy above the lowest (kcal/mol)
- 1: O3-C4-C5-C6 79°; C4-C5-C6-C7 107°, 0.00
- 2: O3-C4-C5-C6 -164°; C4-C5-C6-C7 -84°, 0.07

## Br[C@H]1O[C@H]1Oc1ccccc1

- 1: O3-C4-O5-C6 -86°; C4-O5-C6-C7 22°, 0.00
- 2: O3-C4-O5-C6 166°; C4-O5-C6-C7 166°, 1.51

## Br[C@H]1O[C@@H]1Oc1ccccc1

- 1: O3-C4-O5-C6 88°; C4-O5-C6-C7 -22°, 0.00
- 2: O3-C4-O5-C6 -163°; C4-O5-C6-C7 13°, 1.45

## C#C[C@H]1O[C@@H]1B(O)O

- 1: O4-C5-B6-O7 -7°; C5-B6-O7-H12 5°; C5-B6-O8-H13 180°; hydrogen bond O7-H···O4 2.27 Å, 0.00
- 2: O4-C5-B6-O7 -6°; C5-B6-O7-H12 5°; C5-B6-O8-H13 -1°; hydrogen bond O7-H···O4 2.26 Å, 2.29
- 3: O4-C5-B6-O7 149°; C5-B6-O7-H12 178°; C5-B6-O8-H13 180°, 5.59

## C#C[C@H]1O[C@H]1C(=O)OC

- 1: O4-C5-C6-O7 -174°; C5-C6-O8-C9 177°, 0.00
- 2: O4-C5-C6-O7 11°; C5-C6-O8-C9 -179°, 0.25
- 3: O4-C5-C6-O7 171°; C5-C6-O8-C9 -10°, 7.72
- 4: O4-C5-C6-O7 -17°; C5-C6-O8-C9 -11°, 8.43

## C#C[C@H]1O[C@@H]1C(C)C

- 1: O4-C5-C6-C7 -163°, 0.00
- 2: O4-C5-C6-C7 -169°, 0.68
- 3: O4-C5-C6-C7 -51°, 0.75